## Computed proton affinities of OCC(O)COc1ccccc1 (isolated molecules, 298.15 K, machine-learned potential, ±0.5 kcal/mol)

ion formed	atom	proton affinity (kcal/mol)
OCC(O)C[OH+]c1ccccc1	O	203.4
OC(C[OH2+])COc1ccccc1	O	202.8
OCC([OH2+])COc1ccccc1	O	199.0